**Computed conformers (gas phase, atoms numbered as in the SMILES, hydrogens last, ±0.4 kJ/mol)**

C[Si](C)(C)/N=C\C=C\C1CCC1:

| conformer | shape | relative energy (kJ/mol) |
| --- | --- | --- |
| 1 | C1-Si2-N5-C6 178°; N5-C6-C7-C8 -179°; C7-C8-C9-C10 -128° | 0.0 |
| 2 | C1-Si2-N5-C6 -60°; N5-C6-C7-C8 179°; C7-C8-C9-C10 -117° | 0.6 |
| 3 | C1-Si2-N5-C6 -63°; N5-C6-C7-C8 -179°; C7-C8-C9-C10 -129° | 3.8 |
| 4 | C1-Si2-N5-C6 63°; N5-C6-C7-C8 177°; C7-C8-C9-C10 3° | 4.5 |
| 5 | C1-Si2-N5-C6 180°; N5-C6-C7-C8 -180°; C7-C8-C9-C10 -52° | 6.8 |

CC(C)(C)c1cccc(NC(=O)CCl)c1:

| conformer | shape | relative energy (kJ/mol) |
| --- | --- | --- |
| 1 | C1-C2-C5-C6 0°; C8-C9-N10-C11 176°; C9-N10-C11-O12 0°; N10-C11-C13-Cl14 -4° | 0.0 |
| 2 | C1-C2-C5-C6 -62°; C8-C9-N10-C11 179°; C9-N10-C11-O12 1°; N10-C11-C13-Cl14 0° | 0.8 |
| 3 | C1-C2-C5-C6 179°; C8-C9-N10-C11 2°; C9-N10-C11-O12 -1°; N10-C11-C13-Cl14 1° | 1.1 |
| 4 | C1-C2-C5-C6 -1°; C8-C9-N10-C11 0°; C9-N10-C11-O12 0°; N10-C11-C13-Cl14 0° | 1.6 |